# Geometry (calculated, gas phase, Å, at the energy minimum)

## NC[C@H]1C[C@]2(C(N)=O)[C@@H](Cl)CC[C@@](F)(S(N)(=O)=O)[C@H]12, C10H17ClFN3O3S

36
C10H17ClFN3O3S
C 0.737 -1.091 -2.004
N -2.179 2.395 0.450
C -0.195 -2.210 1.153
O -0.844 -2.756 0.280
Cl 2.933 -2.221 1.318
H -0.168 -1.696 -2.049
O -0.251 1.032 -3.845
H -2.640 1.713 -0.144
C 0.339 0.246 -1.417
H 1.102 -0.941 -3.017
H -0.451 -3.632 2.554
H -1.135 2.860 -1.164
H 1.527 -2.853 -1.031
N -0.121 -2.691 2.423
O -2.114 0.658 -2.232
H 2.454 -0.247 0.207
H 0.638 -2.390 3.008
F 1.470 1.071 -1.362
H 2.775 -1.756 -1.604
C 1.797 -1.804 -1.130
H -1.270 -0.317 -0.174
H -2.038 0.902 1.975
C 1.913 -1.187 0.258
S -0.801 1.135 -2.536
H 1.555 0.453 2.335
H 0.148 3.122 -2.289
H -1.264 2.444 2.324
C -1.457 1.719 1.532
H -2.907 2.987 0.825
C 0.552 -0.913 0.884
N -0.740 2.685 -2.094
H 0.515 1.979 0.716
C -0.136 1.167 1.034
C 0.561 0.169 1.994
C -0.255 0.053 -0.035
H -0.052 -0.085 2.857

Rotational constants (GHz): 0.520, 0.260, 0.222

## NC[C@H]1C[C@]2(C(N)=O)[C@@H](Cl)CC[C@@](F)(S(N)(=O)=O)[C@@H]12, C10H17ClFN3O3S

36
C10H17ClFN3O3S
H -1.446 2.685 1.287
C 1.380 -1.660 0.822
C -0.282 -0.398 0.616
C 0.071 -1.774 -0.014
N -0.926 -2.184 -2.221
F -2.419 0.417 1.156
H 1.397 -0.009 2.961
C 1.349 0.699 2.136
C 0.123 1.625 2.342
H 0.026 2.469 0.353
H 2.462 1.702 -1.758
H 0.454 2.539 2.828
H -3.679 -0.233 -1.054
H -2.298 -0.977 -1.814
H 0.708 -0.938 -1.908
H 1.249 -2.077 1.820
C -1.266 0.747 0.428
C 2.171 0.425 -0.270
Cl 2.863 1.645 2.280
C 1.227 -0.112 0.828
H -0.566 1.135 3.031
N -2.854 -0.128 -1.625
O -2.775 2.267 -1.039
S -1.945 1.124 -1.209
H 2.295 -2.033 0.373
H -0.785 -2.086 -3.219
O 3.295 -0.037 -0.326
H 0.813 1.525 -1.358
N 1.776 1.452 -1.064
C -0.642 1.987 1.065
C 0.323 -1.874 -1.509
H -1.175 -3.153 -2.062
H 1.088 -2.638 -1.676
H -0.580 -0.699 1.628
H -0.600 -2.581 0.285
O -0.834 1.151 -2.117

Rotational constants (GHz): 0.496, 0.286, 0.238

## NC[C@H]1C[C@]2(N)CCS[C@H]2[C@@H]1[N+](=O)[O-], C8H15N3O2S

29
C8H15N3O2S
C 0.156 -0.141 -1.289
C 0.444 -1.376 2.197
N 0.925 -0.079 2.682
H -1.539 0.265 1.532
H -0.263 3.034 -2.238
C -1.260 -0.221 0.597
S 0.861 0.918 -2.562
H -0.505 -0.870 -1.763
H -2.264 0.774 -1.870
C -0.614 2.036 -2.492
H 1.759 -0.291 0.183
C 0.963 -0.883 -0.258
H 0.199 0.411 3.187
N 0.060 1.795 0.334
N 1.624 -2.126 -0.760
H 0.600 1.366 1.080
O 1.042 -2.793 -1.601
H -0.316 -1.813 2.850
H 1.287 -2.067 2.179
H 1.692 -0.203 3.327
H -2.148 2.301 -0.971
O 2.695 -2.422 -0.246
H -2.148 -0.704 0.191
H -1.075 2.074 -3.475
H 0.717 2.262 -0.281
H -0.499 -2.256 0.505
C -0.696 0.789 -0.402
C -1.577 1.491 -1.421
C -0.121 -1.271 0.786

Rotational constants (GHz): 0.836, 0.571, 0.411

## NC[C@H]1C[C@]2(N)CCS[C@@H]2[C@@H]1[N+](=O)[O-], C8H15N3O2S

29
C8H15N3O2S
N 0.817 -1.720 2.834
H 1.711 -1.305 3.063
H -0.675 0.063 -3.237
N 0.578 1.442 2.133
C 0.867 -0.613 0.651
H 1.893 -0.269 0.769
H -1.803 1.234 -2.545
N -1.919 -0.790 -0.755
H 1.234 1.440 -2.674
H 1.314 -0.335 -1.459
C 0.259 1.845 -2.411
H 1.420 -2.649 0.988
H -1.948 -1.573 -1.397
C -0.821 0.772 -2.420
H -1.689 1.573 0.252
O -0.093 2.421 2.425
H -2.787 -0.280 -0.869
H 0.360 -1.774 -1.138
O 1.698 1.213 2.556
C -0.781 0.072 -1.064
H 0.034 2.665 -3.088
H -0.301 -2.318 1.192
C 0.510 -0.734 -0.843
S 0.315 2.501 -0.706
H -0.853 0.011 1.811
C 0.699 -1.931 1.396
C -0.709 1.173 0.003
C -0.075 0.462 1.196
H 0.745 -2.595 3.333

Rotational constants (GHz): 0.879, 0.584, 0.423

## NC[C@H]1C[C@@]2(N)CCS[C@H]2[C@@H]1[N+](=O)[O-], C8H15N3O2S

29
C8H15N3O2S
C -2.642 -0.418 1.439
H 2.188 1.996 1.120
H 1.930 -0.026 -0.324
H -1.360 -1.896 2.389
H -0.364 1.481 -1.425
C 1.533 1.992 0.241
O 1.467 -0.891 -2.402
H -0.255 0.625 1.674
H -3.667 -0.726 1.630
C -0.491 -1.200 0.535
C -1.051 -0.489 -0.726
H 1.056 -2.133 -0.426
S -2.571 0.369 -0.206
H -2.353 0.306 2.198
C -1.683 -1.598 1.391
H -0.224 -3.093 -0.169
C 1.068 0.573 -0.026
H 3.036 2.076 -1.145
N 0.337 -2.363 0.252
H 2.339 3.518 -0.871
C 0.376 -0.103 1.159
H 0.664 2.609 0.482
C 0.041 0.509 -1.167
N 2.150 2.530 -0.967
H -2.176 -2.455 0.927
H 1.077 -0.525 1.876
O 0.225 0.511 -3.486
H -1.294 -1.197 -1.517
N 0.644 0.017 -2.456

Rotational constants (GHz): 0.873, 0.487, 0.466

## NC[C@H]1C[C@]23[C@H](CC[C@H]2[C@H](Br)[C@H]3[N+](=O)[O-])CN1, C11H18BrN3O2

35
C11H18BrN3O2
H 1.211 0.249 -2.646
H 4.897 -0.512 1.436
C -0.282 0.730 -1.172
H -1.464 1.429 -2.870
O -0.215 -2.955 -0.081
C -0.684 0.359 0.257
H -3.323 -0.701 -0.291
C 1.687 -0.184 0.667
H -1.022 -1.398 1.542
H -2.031 -0.091 -2.180
N -1.134 -2.196 -0.352
H 2.830 -0.322 -0.986
H -2.148 2.695 -0.912
H -2.253 1.639 1.297
C -2.103 1.001 0.430
C 2.928 0.061 1.504
N 1.986 0.170 -0.718
N 4.015 -0.800 1.038
C -2.719 -0.404 0.559
C -1.589 0.876 -1.941
C -2.446 1.645 -0.918
H 0.748 1.697 1.137
H 0.114 1.748 -1.064
H 3.234 1.098 1.367
C -1.337 -1.038 0.568
Br -3.778 -0.756 2.138
H 0.639 -1.153 -1.744
C 0.896 -0.090 -1.659
H -3.516 1.601 -1.122
H 3.857 -1.754 1.335
H 0.273 0.368 2.208
H 1.423 -1.251 0.762
O -1.870 -2.312 -1.320
H 2.678 -0.083 2.562
C 0.497 0.634 1.172

Rotational constants (GHz): 0.571, 0.237, 0.223